## Tautomeric equilibria, computed (gas phase, 298.15 K, ±0.02 eV)

tautomer A: tautomer B, ΔH (A to B) (eV), ΔG (A to B) (eV)
- C=C(O)C1C=NC(C(C)C)=N1: CC(=O)c1c[nH]c(C(C)C)n1, -1.360, -1.385
- CC(=O)C1C=NC(=C(C)C)N1: CC(=O)c1c[nH]c(C(C)C)n1, -1.145, -1.129
- C=C(O)c1cnc(C(C)C)[nH]1: CC(=O)c1c[nH]c(C(C)C)n1, -0.584, -0.609